A distorted molecule: calculated positions (Å) and forces (kJ/mol/Å, ±0.9); atoms in the order of the SMILES, hydrogens last

CC(=O)NCC(=O)C[C@@H](C)O

Energy above the relaxed shape: 705.5 kJ/mol

Positions:
C1 3.469 1.200 -1.139
C2 1.926 0.946 -0.671
O3 1.172 0.536 -1.466
N4 1.590 1.576 0.556
C5 0.287 1.183 0.845
C6 0.090 -0.150 1.248
O7 1.139 -1.022 1.495
C8 -1.351 -0.802 1.211
C9 -1.571 -1.150 -0.348
C10 -3.074 -1.895 -0.485
O11 -1.631 -0.107 -1.187
H12 3.340 1.796 -1.975
H13 3.647 0.264 -1.146
H14 3.962 1.859 -0.433
H15 2.204 1.625 1.100
H16 -0.042 1.864 1.911
H17 -0.399 1.526 0.294
H18 -2.018 -0.243 1.311
H19 -1.318 -1.659 1.886
H20 -0.956 -1.951 -0.482
H21 -3.194 -2.215 -1.423
H22 -3.213 -2.667 0.193
H23 -3.769 -1.043 -0.126
H24 -0.591 0.063 -1.342

Forces:
C1 -435.5 499.4 315.0
C2 478.6 464.3 193.2
O3 -273.8 -186.1 -165.6
N4 -1031.5 -226.5 -1321.8
C5 298.0 204.5 884.2
C6 253.3 -824.8 169.2
O7 -507.2 480.2 -120.8
C8 1129.3 -672.6 -308.9
C9 -495.2 -268.2 311.4
C10 173.3 515.8 392.6
O11 434.0 149.0 -112.0
H12 5.0 21.5 -213.6
H13 290.5 -595.6 -93.8
H14 37.6 -60.6 42.5
H15 1089.3 75.3 1034.0
H16 72.3 -184.0 -236.6
H17 -474.1 237.4 -475.7
H18 -975.5 861.3 254.8
H19 -22.5 8.2 -45.6
H20 246.1 -158.4 -146.7
H21 -64.0 -77.5 -352.1
H22 7.7 -148.5 125.1
H23 61.0 -137.2 -110.9
H24 -296.8 23.3 -17.9